Computed conformers (gas phase, atoms numbered as in the SMILES, hydrogens last, from a machine-learned potential, ±0.4 kJ/mol):

**Cl[C@H]1CC[C@H]2CSC[C@@H]2C1**

conformer,shape,relative energy (kJ/mol)
1,Cl1 on C2 axial; C6 on C5 equatorial; C8 on C9 equatorial,0.00
2,differs in other angles,27.85

**Cl[C@H]1CC[C@@H]2CSC[C@H]2C1**

conformer,shape,relative energy (kJ/mol)
1,Cl1 on C2 equatorial; C6 on C5 equatorial; C8 on C9 equatorial,0.00
2,differs in other angles,27.30

**Cl[C@H]1CC[C@H]2OCN[C@H]2N1**

conformer,shape,relative energy (kJ/mol)
1,Cl1 on C2 axial; O6 on C5 equatorial; N8 on C9 axial,0.00
2,Cl1 on C2 equatorial; O6 on C5 axial; N8 on C9 equatorial,16.84
3,Cl1 on C2 axial; O6 on C5 equatorial; N8 on C9 axial,24.07
4,Cl1 on C2 equatorial; O6 on C5 axial; N8 on C9 equatorial,26.85
5,differs in other angles,29.46

**Cl[C@H]1CC[C@@H]2OCN[C@@H]2N1**

conformer,shape,relative energy (kJ/mol)
1,differs in other angles,0.00
2,differs in other angles,6.28
3,Cl1 on C2 axial; O6 on C5 axial; N8 on C9 equatorial,21.41
4,differs in other angles,26.68
5,Cl1 on C2 equatorial; O6 on C5 equatorial; N8 on C9 axial,29.29

**Cl[C@H]1CC[C@H]2c3onnc3C[C@@H]2C1**

conformer,shape,relative energy (kJ/mol)
1,Cl1 on C2 axial; C6 on C5 equatorial; C11 on C12 equatorial,0.00
2,differs in other angles,21.51

**Cl[C@H]1CC[C@@H]2c3onnc3C[C@@H]2C1**

conformer,shape,relative energy (kJ/mol)
1,Cl1 on C2 axial; C6 on C5 axial; C11 on C12 equatorial,0.00
2,Cl1 on C2 equatorial; C6 on C5 equatorial; C11 on C12 axial,2.32
3,differs in other angles,11.01